## Calculated vibrations (gas phase, harmonic)

### C=Cc1cccc(C(=O)CC(=O)O)c1, C11H10O3

Harmonic vibrations (cm^-1): 13, 29, 64, 74, 101, 147, 194, 211, 271, 342, 400, 409, 434, 455, 492, 515, 565, 627, 634, 684, 688, 718, 791, 813, 863, 877, 903, 931, 936, 939, 976, 1001, 1014, 1016, 1034, 1085, 1121, 1181, 1195, 1229, 1257, 1282, 1310, 1339, 1351, 1374, 1428, 1460, 1468, 1482, 1518, 1627, 1648, 1683, 1716, 1835, 3064, 3107, 3156, 3163, 3180, 3200, 3210, 3215, 3250, 3454
Zero-point energy: 5.068 eV
Entropy at 298.15 K (vibrations below 60 cm^-1 counted as 60): 474.6 J/(mol K)
Rotational constants (GHz): 1.615, 0.329, 0.274

### CC(C)(C)[C@]12CCN[C@@H]1CCN2, C10H20N2

Harmonic vibrations (cm^-1): 77, 167, 200, 210, 246, 256, 290, 305, 323, 353, 371, 380, 401, 402, 429, 492, 548, 588, 617, 640, 682, 784, 814, 836, 880, 905, 913, 931, 940, 947, 953, 965, 996, 1013, 1033, 1049, 1075, 1082, 1116, 1166, 1188, 1195, 1208, 1224, 1236, 1243, 1259, 1264, 1268, 1293, 1305, 1323, 1364, 1387, 1398, 1399, 1424, 1428, 1446, 1478, 1489, 1493, 1499, 1504, 1512, 1515, 1527, 1531, 1538, 1543, 2890, 3026, 3030, 3033, 3036, 3038, 3069, 3078, 3082, 3092, 3096, 3100, 3103, 3114, 3130, 3131, 3146, 3158, 3528, 3595
Zero-point energy: 8.080 eV
Entropy at 298.15 K (vibrations below 60 cm^-1 counted as 60): 424.2 J/(mol K)
Rotational constants (GHz): 1.133, 1.081, 0.800

### C=C(C)/C=C\[C@H](O)[SiH3], C6H12OSi

Harmonic vibrations (cm^-1): 55, 85, 129, 139, 166, 186, 250, 273, 318, 353, 381, 434, 550, 586, 639, 665, 698, 785, 821, 856, 924, 938, 959, 961, 976, 1003, 1025, 1038, 1064, 1082, 1179, 1252, 1277, 1294, 1365, 1413, 1443, 1454, 1489, 1502, 1672, 1686, 2251, 2262, 2268, 3018, 3032, 3094, 3130, 3134, 3150, 3156, 3243, 3813
Zero-point energy: 4.396 eV
Entropy at 298.15 K (vibrations below 60 cm^-1 counted as 60): 419.2 J/(mol K)
Rotational constants (GHz): 2.960, 0.885, 0.782

### COC(=S)CCCl, C4H7ClOS

Harmonic vibrations (cm^-1): 22, 75, 178, 204, 218, 281, 347, 411, 539, 627, 691, 700, 916, 957, 1002, 1082, 1150, 1179, 1205, 1228, 1254, 1316, 1351, 1384, 1468, 1483, 1488, 1490, 1500, 3056, 3062, 3100, 3123, 3147, 3167, 3182
Zero-point energy: 2.950 eV
Entropy at 298.15 K (vibrations below 60 cm^-1 counted as 60): 379.5 J/(mol K)
Rotational constants (GHz): 2.604, 1.103, 0.970

### C=CO[C@H](/C=C/C#N)C(C)=O, C8H9NO2

Harmonic vibrations (cm^-1): 52, 71, 104, 115, 124, 137, 177, 220, 242, 267, 290, 426, 461, 505, 539, 567, 617, 699, 716, 785, 857, 861, 946, 990, 993, 996, 1010, 1036, 1055, 1132, 1228, 1251, 1279, 1291, 1321, 1356, 1365, 1397, 1452, 1469, 1480, 1678, 1693, 1783, 2280, 3041, 3051, 3124, 3171, 3179, 3192, 3214, 3218, 3274
Zero-point energy: 4.201 eV
Entropy at 298.15 K (vibrations below 60 cm^-1 counted as 60): 450.8 J/(mol K)
Rotational constants (GHz): 1.844, 0.630, 0.534

### COCc1ccc([C@H]2CO2)cc1, C10H12O2

Harmonic vibrations (cm^-1): 24, 57, 72, 120, 152, 173, 235, 260, 363, 370, 402, 413, 479, 538, 607, 646, 719, 753, 823, 848, 860, 867, 909, 954, 972, 991, 1011, 1026, 1040, 1102, 1124, 1148, 1155, 1175, 1185, 1194, 1219, 1227, 1242, 1281, 1303, 1332, 1343, 1395, 1418, 1459, 1478, 1497, 1501, 1517, 1526, 1558, 1627, 1667, 2996, 3002, 3064, 3088, 3107, 3136, 3146, 3171, 3173, 3194, 3197, 3205
Zero-point energy: 5.445 eV
Entropy at 298.15 K (vibrations below 60 cm^-1 counted as 60): 441.4 J/(mol K)
Rotational constants (GHz): 2.922, 0.424, 0.410